Relaxed molecules: calculated positions (Å); atoms in the order of the SMILES, hydrogens last

**CS[C@H](N)C(=O)NCNC(C)=O**

atom	x (Å)	y (Å)	z (Å)
C1	1.330	3.874	0.183
S2	0.014	3.246	1.239
C3	-0.670	1.981	0.126
N4	-1.980	1.631	0.649
C5	0.267	0.785	0.119
O6	1.239	0.746	-0.626
N7	-0.030	-0.194	0.993
C8	0.808	-1.367	1.067
N9	0.726	-2.200	-0.106
C10	-0.377	-2.976	-0.304
C11	-0.452	-3.687	-1.631
O12	-1.234	-3.108	0.554
H13	2.007	3.070	-0.095
H14	1.863	4.620	0.768
H15	0.919	4.342	-0.708
H16	-0.664	2.396	-0.885
H17	-2.522	2.468	0.810
H18	-2.484	1.057	-0.015
H19	-0.895	-0.132	1.504
H20	0.494	-1.951	1.926
H21	1.843	-1.055	1.180
H22	1.270	-1.916	-0.903
H23	-0.431	-4.760	-1.448
H24	-1.403	-3.448	-2.100
H25	0.363	-3.423	-2.299

**CS[C@H]1O[C@H]1C1CC1**

atom	x (Å)	y (Å)	z (Å)
C1	1.159	0.277	3.274
S2	0.270	-0.590	1.967
C3	-0.151	0.818	0.985
O4	0.831	1.361	0.094
C5	-0.313	0.704	-0.466
C6	-0.082	-0.549	-1.221
C7	-1.244	-1.133	-1.977
C8	-0.117	-0.480	-2.722
H9	1.467	-0.470	4.001
H10	0.512	1.003	3.761
H11	2.038	0.770	2.869
H12	-0.714	1.577	1.518
H13	-1.022	1.385	-0.932
H14	0.618	-1.236	-0.771
H15	-2.186	-0.605	-1.928
H16	-1.327	-2.207	-2.011
H17	0.566	-1.111	-3.268
H18	-0.303	0.486	-3.169

**O=C[C@H](O)CCCl**

atom	x (Å)	y (Å)	z (Å)
O1	-0.831	2.361	-1.452
C2	-1.152	1.426	-0.758
C3	-0.159	0.708	0.115
O4	1.116	1.275	-0.020
C5	-0.124	-0.774	-0.241
C6	0.817	-1.551	0.656
Cl7	0.216	-1.591	2.340
H8	-2.189	1.055	-0.737
H9	-0.509	0.809	1.151
H10	1.014	2.024	-0.623
H11	-1.127	-1.198	-0.178
H12	0.229	-0.873	-1.270
H13	0.903	-2.584	0.336
H14	1.799	-1.090	0.683

**C=CCCOC=C**

atom	x (Å)	y (Å)	z (Å)
C1	-0.405	1.606	-2.616
C2	-0.554	1.365	-1.314
C3	0.585	1.232	-0.352
C4	0.600	-0.112	0.349
O5	-0.578	-0.199	1.138
C6	-0.744	-1.348	1.831
C7	0.067	-2.407	1.863
H8	0.576	1.727	-3.055
H9	-1.258	1.690	-3.274
H10	-1.548	1.246	-0.901
H11	0.524	2.009	0.412
H12	1.532	1.359	-0.880
H13	0.614	-0.930	-0.377
H14	1.477	-0.206	0.996
H15	-1.664	-1.316	2.397
H16	0.990	-2.467	1.310
H17	-0.217	-3.248	2.474